## Computed electron affinities of radicals (gas phase, 298.15 K, ±2 kJ/mol)

radical           anion              electron affinity (kJ/mol)
CCc1ncoc1[N]C     CCc1ncoc1[N-]C     131.1
CCc1nnc(C[O])o1   CCc1nnc(C[O-])o1   238.9
CCc1ncnc([NH])n1  CCc1ncnc([NH-])n1  296.0
CCC1=N[N]C=N1     CCc1nc[n-]n1       312.7
CCc1ncnc([O])n1   CCc1ncnc([O-])n1   385.8